Computed reaction thermochemistry (gas phase, 298.15 K, machine-learned potential, ±3 kJ/mol):

reaction: ΔH (kJ/mol)
- COC(=O)c1nc([N+](=O)[O-])cs1 + ClCl → O=C(OCCl)c1nc([N+](=O)[O-])cs1 + Cl: -112.7
- c1ccc2c(c1)ccc1ncncc12 + ClCl → Clc1cc2ccccc2c2cncnc12 + Cl: -112.6
- CON1CCC(Br)CC1=O + N → CON1CCC(N)CC1=O + Br: 15.8
- COC(=O)COC(=O)CC=O + ClCl → COC(=O)C(Cl)OC(=O)CC=O + Cl: -101.9
- O=C(OCF)c1cccc(O)c1 + ClCl → O=C(OCF)c1ccc(Cl)c(O)c1 + Cl: -125.3
- CP(C)c1ccnnc1 + ClCl → CP(C)c1ccnnc1Cl + Cl: -125.5
- COc1cc(COCN)cc(C(=NO)C(C)=O)c1 + CN → CN=C(C)C(=NO)c1cc(COCN)cc(OC)c1 + O: -2.3
- CC#CC(O)CC(=O)CCC(=O)O + C → CC#CC(O)CC=O + CCCC(=O)O: 50.1